Bond dissociation enthalpies of O=C(C=CCO)[N+](=O)[O-] (calculated, gas phase, 298.15 K, some bonds left out, ±2 kJ/mol)

bond: radicals formed, bond dissociation enthalpy (kJ/mol)
- C-C: [CH]=CC(=O)[N+](=O)[O-] + [CH2]O, 422.4
- C-O: [CH2]C=CC(=O)[N+](=O)[O-] + [OH], 316.3
- C-H: O=C([C]=CCO)[N+](=O)[O-] + [H], 464.0
- C-H: O=C(C=[C]CO)[N+](=O)[O-] + [H], 458.4
- C-H: O=C(C=C[CH]O)[N+](=O)[O-] + [H], 310.7
- O-H: [O]CC=CC(=O)[N+](=O)[O-] + [H], 445.2
- C-N: O=[C]C=CCO + O=[N+][O-], 212.5